# Tautomeric equilibria (calculated, isolated molecules, 298.15 K, from a machine-learned potential, ±1.5 kJ/mol)

tautomer A: tautomer B; ΔH (A to B) (kJ/mol); ΔG (A to B) (kJ/mol)
N#CCCCC=C(O)O: N#CCCCCC(=O)O; -94; -96
COCC=C(O)F: COCCC(=O)F; -87; -89